Calculated positions (Å), relaxed positions (Å), forces (eV/Å, ±0.009) and work on the way back, half of force times distance (eV), distorted molecules. Atoms in the order of the SMILES, hydrogens last

C=C(/C=C\CN)c1ccc(C(F)(F)F)cc1:

Positions:
C1 -0.790 -0.472 2.062
C2 -0.780 0.116 1.142
C3 -1.883 0.633 0.307
C4 -3.056 -0.079 0.094
C5 -3.501 -1.417 0.388
N6 -4.146 -2.030 -0.887
C7 0.478 0.460 0.335
C8 0.714 0.540 -1.085
C9 2.015 0.561 -1.437
C10 3.151 0.805 -0.378
C11 4.470 0.988 -1.249
F12 5.420 0.498 -0.494
F13 4.496 0.456 -2.470
F14 4.631 2.308 -1.538
C15 2.901 0.848 0.727
C16 1.577 0.691 1.226
H17 -1.771 -0.502 2.577
H18 -0.092 -0.850 2.657
H19 -1.863 1.853 -0.184
H20 -3.846 0.564 -0.788
H21 -4.182 -1.498 0.938
H22 -2.501 -1.983 0.534
H23 -3.608 -2.107 -1.718
H24 -4.343 -2.850 -0.581
H25 -0.039 0.301 -1.702
H26 1.920 0.755 -2.567
H27 3.795 0.812 1.328
H28 1.525 0.460 2.256

Relaxed positions:
C1 -0.964 -0.579 2.127
C2 -0.812 0.116 0.989
C3 -1.962 0.651 0.240
C4 -3.107 0.010 -0.031
C5 -3.459 -1.404 0.303
N6 -4.184 -1.997 -0.822
C7 0.533 0.388 0.427
C8 0.706 0.490 -0.957
C9 1.962 0.713 -1.503
C10 3.064 0.846 -0.666
C11 4.410 1.138 -1.257
F12 5.406 0.764 -0.449
F13 4.586 0.510 -2.426
F14 4.572 2.448 -1.496
C15 2.908 0.765 0.713
C16 1.650 0.541 1.253
H17 -1.941 -0.726 2.560
H18 -0.117 -1.004 2.648
H19 -1.845 1.661 -0.139
H20 -3.873 0.541 -0.587
H21 -4.133 -1.415 1.164
H22 -2.560 -1.955 0.595
H23 -3.562 -2.113 -1.611
H24 -4.517 -2.920 -0.577
H25 -0.149 0.376 -1.608
H26 2.087 0.774 -2.574
H27 3.765 0.881 1.361
H28 1.530 0.502 2.325

Forces:
C1 -5.318 -12.500 22.243
C2 1.770 15.225 -26.080
C3 -3.322 1.894 -0.651
C4 -0.653 5.602 -3.604
C5 11.613 -1.142 -11.124
N6 1.048 6.857 -0.072
C7 2.456 0.380 3.437
C8 1.737 -0.742 5.117
C9 0.320 2.239 -1.183
C10 1.903 -1.083 -27.205
C11 -2.385 1.045 1.260
F12 1.814 0.098 -0.178
F13 -0.144 -0.964 0.730
F14 0.485 -0.361 1.007
C15 -2.922 0.224 19.478
C16 -0.913 -0.889 -2.211
H17 0.382 -0.497 -0.088
H18 3.263 -1.616 1.780
H19 0.256 -4.083 1.599
H20 2.171 -2.038 2.932
H21 -9.453 -1.232 9.153
H22 -1.891 0.394 0.882
H23 0.943 0.247 -0.271
H24 -1.912 -6.875 1.815
H25 -2.512 -0.322 -2.441
H26 2.062 -0.617 1.497
H27 -0.219 0.504 1.298
H28 -0.579 0.255 0.878

Work:
C1 1.854
C2 1.967
C3 0.170
C4 0.491
C5 0.709
N6 0.091
C7 0.212
C8 0.339
C9 0.201
C10 3.813
C11 0.145
F12 -0.004
F13 -0.016
F14 -0.018
C15 -0.156
C16 0.004
H17 0.024
H18 0.076
H19 0.430
H20 0.289
H21 0.752
H22 0.088
H23 0.006
H24 0.411
H25 0.011
H26 0.161
H27 0.042
H28 0.034

Sum of the work: 12.125 eV. Energy above the relaxed shape: 11.234 eV

CP(C)CC(=S)OCCCl:

Positions:
C1 1.236 1.680 2.227
P2 0.737 2.209 0.609
C3 -1.051 1.673 0.742
C4 1.500 0.797 -0.297
C5 1.190 -0.446 -0.128
S6 1.679 -1.550 0.801
O7 -0.019 -0.734 -1.098
C8 -0.633 -1.867 -1.055
C9 -1.739 -1.925 -1.968
Cl10 -1.360 -1.704 -3.734
H11 2.163 1.805 2.376
H12 1.042 0.596 2.520
H13 0.638 2.261 3.070
H14 -1.130 0.408 1.098
H15 -1.688 2.235 1.260
H16 -1.242 1.714 -0.336
H17 1.465 1.243 -1.550
H18 2.694 1.051 -0.225
H19 0.134 -2.790 -1.333
H20 -0.969 -2.187 0.014
H21 -2.350 -0.997 -1.735
H22 -2.388 -2.767 -1.791

Relaxed positions:
C1 1.203 1.580 2.372
P2 0.736 2.165 0.701
C3 -1.009 1.594 0.662
C4 1.575 0.896 -0.389
C5 1.078 -0.495 -0.224
S6 1.655 -1.582 0.852
O7 0.051 -0.712 -1.050
C8 -0.607 -1.978 -0.991
C9 -1.747 -1.932 -1.969
Cl10 -1.171 -1.844 -3.651
H11 2.273 1.715 2.522
H12 0.952 0.533 2.541
H13 0.678 2.200 3.099
H14 -1.124 0.568 1.013
H15 -1.588 2.252 1.309
H16 -1.404 1.676 -0.350
H17 1.417 1.219 -1.418
H18 2.635 0.947 -0.153
H19 0.103 -2.770 -1.225
H20 -0.985 -2.140 0.020
H21 -2.372 -1.060 -1.795
H22 -2.346 -2.833 -1.879

Forces:
C1 -7.405 -1.314 2.668
P2 -1.283 -0.201 0.786
C3 3.413 -5.870 -2.667
C4 5.629 10.675 -5.813
C5 -5.677 -5.944 -3.049
S6 1.329 -2.980 2.562
O7 3.659 4.994 1.172
C8 2.144 -7.039 2.134
C9 -2.924 2.524 -0.906
Cl10 0.073 -0.462 0.821
H11 7.064 1.253 1.207
H12 -0.072 1.101 -0.814
H13 1.212 -0.834 -1.787
H14 0.160 3.852 -0.969
H15 -2.269 2.371 2.211
H16 -0.932 -0.328 0.209
H17 -0.516 -1.752 3.375
H18 -2.753 -0.880 0.498
H19 -1.507 1.788 0.598
H20 0.146 0.589 -1.465
H21 0.389 -1.080 -0.400
H22 0.119 -0.464 -0.373

Work:
C1 0.381
P2 0.041
C3 0.410
C4 1.007
C5 0.610
S6 0.097
O7 0.211
C8 0.487
C9 0.003
Cl10 0.073
H11 0.420
H12 -0.040
H13 0.024
H14 0.350
H15 -0.039
H16 0.080
H17 0.256
H18 0.145
H19 0.074
H20 0.008
H21 0.042
H22 0.034

Sum of the work: 4.675 eV. Energy above the relaxed shape: 4.889 eV

C=CCc1ccc(CC(=O)O)cc1:

Positions:
C1 -2.482 -0.669 2.676
C2 -2.496 0.712 2.470
C3 -1.995 1.516 1.377
C4 -0.976 0.718 0.611
C5 0.522 0.704 1.042
C6 1.352 0.110 0.494
C7 1.005 -0.663 -0.975
C8 1.966 -1.330 -1.674
C9 2.533 -0.482 -2.824
O10 2.168 -0.475 -3.914
O11 3.580 0.294 -2.377
C12 -0.256 -0.449 -1.406
C13 -1.213 0.163 -0.608
H14 -2.984 -1.317 3.517
H15 -1.645 -1.267 2.010
H16 -3.362 1.093 3.060
H17 -2.594 1.964 0.697
H18 -1.378 2.253 1.997
H19 0.920 1.224 2.191
H20 2.362 -0.019 0.756
H21 1.584 -2.300 -2.116
H22 2.782 -1.677 -1.024
H23 3.836 0.747 -3.186
H24 -0.541 -0.865 -2.343
H25 -2.241 0.197 -0.846

Relaxed positions:
C1 -2.397 -0.681 2.667
C2 -2.633 0.616 2.474
C3 -1.931 1.497 1.473
C4 -0.895 0.787 0.650
C5 0.419 0.676 1.097
C6 1.367 -0.024 0.360
C7 1.018 -0.634 -0.842
C8 2.045 -1.379 -1.662
C9 2.540 -0.504 -2.784
O10 2.088 -0.477 -3.898
O11 3.549 0.297 -2.386
C12 -0.294 -0.521 -1.297
C13 -1.238 0.179 -0.558
H14 -2.949 -1.238 3.408
H15 -1.653 -1.212 2.090
H16 -3.391 1.109 3.074
H17 -2.682 1.943 0.816
H18 -1.469 2.331 2.009
H19 0.702 1.138 2.034
H20 2.385 -0.096 0.720
H21 1.601 -2.264 -2.113
H22 2.885 -1.672 -1.037
H23 3.765 0.856 -3.143
H24 -0.574 -0.980 -2.236
H25 -2.256 0.253 -0.919

Forces:
C1 2.910 -0.506 -1.244
C2 -4.749 -4.024 2.273
C3 5.344 -1.022 2.545
C4 3.788 0.835 -0.039
C5 -12.890 9.370 11.138
C6 10.215 -10.480 -12.276
C7 -3.086 4.744 6.070
C8 3.869 -3.757 -2.826
C9 1.947 -0.440 4.979
O10 -1.563 0.074 -4.310
O11 -0.661 -0.437 -0.365
C12 0.813 -0.950 -0.096
C13 -0.826 1.055 1.880
H14 0.900 1.930 -1.727
H15 -2.328 1.224 1.727
H16 0.977 0.613 -0.222
H17 -2.511 1.436 -1.414
H18 -0.782 -0.035 -1.383
H19 -1.782 -1.215 -3.367
H20 1.071 -0.011 0.394
H21 0.205 1.173 0.128
H22 0.018 0.408 -0.234
H23 0.338 0.387 0.003
H24 -0.290 -0.248 -0.659
H25 -0.928 -0.122 -0.976

Work:
C1 0.132
C2 0.523
C3 0.303
C4 0.181
C5 0.839
C6 1.601
C7 0.452
C8 0.228
C9 0.111
O10 0.028
O11 0.011
C12 0.014
C13 0.066
H14 0.186
H15 0.112
H16 -0.011
H17 0.011
H18 0.026
H19 0.511
H20 0.006
H21 0.023
H22 0.003
H23 0.009
H24 -0.016
H25 0.039

Sum of the work: 5.389 eV. Energy above the relaxed shape: 5.401 eV

N#C/C=C/[C@H]1CO1:

Positions:
N1 -0.748 3.965 1.093
C2 -0.273 2.557 0.846
C3 0.190 1.226 0.609
C4 -0.659 0.224 0.364
C5 -0.199 -1.153 0.092
C6 0.495 -1.480 -1.160
O7 1.208 -1.357 0.070
H8 1.257 1.052 0.638
H9 -1.726 0.400 0.356
H10 -0.761 -1.943 0.577
H11 0.433 -2.484 -1.556
H12 0.676 -0.684 -1.871

Relaxed positions:
N1 -0.638 3.640 1.036
C2 -0.273 2.557 0.846
C3 0.190 1.226 0.609
C4 -0.659 0.224 0.364
C5 -0.199 -1.153 0.092
C6 0.495 -1.480 -1.160
O7 1.208 -1.357 0.070
H8 1.257 1.052 0.638
H9 -1.726 0.400 0.356
H10 -0.761 -1.943 0.577
H11 0.433 -2.484 -1.556
H12 0.676 -0.684 -1.871

Forces:
N1 3.966 -11.735 -2.056
C2 -3.793 11.254 1.971
C3 0.064 0.783 0.158
C4 -0.278 -0.357 -0.091
C5 -0.003 0.038 0.031
C6 0.012 -0.004 -0.033
O7 0.000 0.007 0.018
H8 0.055 0.010 -0.001
H9 -0.016 0.006 0.008
H10 -0.005 -0.007 -0.002
H11 -0.002 0.000 0.003
H12 0.002 0.004 -0.006

Work:
N1 2.184
C2 0.000
C3 0.000
C4 0.000
C5 0.000
C6 0.000
O7 0.000
H8 0.000
H9 0.000
H10 0.000
H11 0.000
H12 0.000

Sum of the work: 2.184 eV. Energy above the relaxed shape: 3.289 eV

N#CCC[C@H](O)Br:

Positions:
N1 2.147 0.585 -1.864
C2 1.162 0.233 -1.480
C3 -0.257 -0.189 -1.306
C4 -0.746 0.449 -0.073
C5 0.182 0.152 1.124
O6 0.074 -1.253 1.252
Br7 -0.612 1.006 2.795
H8 -0.373 -1.263 -1.372
H9 -0.851 0.133 -2.211
H10 -1.676 0.130 0.187
H11 -0.689 1.521 -0.181
H12 1.250 0.309 1.026
H13 0.791 -1.559 2.012

Relaxed positions:
N1 2.179 0.555 -1.871
C2 1.096 0.211 -1.656
C3 -0.268 -0.204 -1.327
C4 -0.756 0.441 -0.026
C5 0.120 0.060 1.142
O6 0.083 -1.314 1.291
Br7 -0.550 0.969 2.764
H8 -0.285 -1.289 -1.237
H9 -0.924 0.078 -2.149
H10 -1.772 0.105 0.178
H11 -0.767 1.525 -0.120
H12 1.134 0.441 1.042
H13 0.708 -1.575 1.971

Forces:
N1 5.225 1.820 -1.406
C2 -5.824 -2.350 0.384
C3 0.524 0.106 -2.057
C4 2.832 1.636 1.406
C5 -1.304 -2.193 0.102
O6 2.739 -0.945 3.271
Br7 0.711 -0.172 -0.935
H8 0.395 -0.261 0.597
H9 0.787 0.188 0.907
H10 -2.657 -0.664 0.743
H11 -0.495 0.423 -0.202
H12 -0.112 1.310 0.106
H13 -2.821 1.102 -2.917

Work:
N1 0.061
C2 0.184
C3 0.018
C4 0.012
C5 0.142
O6 0.105
Br7 0.040
H8 0.061
H9 -0.006
H10 0.132
H11 0.014
H12 0.094
H13 0.168

Sum of the work: 1.026 eV. Energy above the relaxed shape: 1.103 eV

O=C(O)BCc1ccc(F)cc1:

Positions:
O1 -1.472 0.522 3.517
C2 -1.360 0.417 2.428
O3 -2.292 1.135 1.483
B4 -0.379 -0.591 1.954
C5 0.986 -0.363 1.426
C6 0.818 -0.289 0.210
C7 0.854 -1.218 -0.807
C8 0.721 -1.201 -1.971
C9 0.244 -0.131 -2.692
F10 -0.071 -0.061 -4.133
C11 -0.076 1.245 -2.110
C12 0.199 1.156 -0.755
H13 -2.802 1.499 2.095
H14 -0.565 -1.712 1.759
H15 1.479 0.807 1.758
H16 1.686 -1.009 1.705
H17 1.481 -2.180 -0.337
H18 0.690 -1.877 -2.945
H19 -0.368 2.006 -2.393
H20 0.246 2.033 -0.153

Relaxed positions:
O1 -1.594 0.446 3.590
C2 -1.466 0.331 2.390
O3 -2.218 1.030 1.518
B4 -0.366 -0.667 1.861
C5 1.051 -0.166 1.461
C6 0.783 -0.105 -0.035
C7 0.961 -1.239 -0.832
C8 0.695 -1.206 -2.194
C9 0.232 -0.026 -2.746
F10 -0.025 0.015 -4.062
C11 0.021 1.111 -1.989
C12 0.292 1.060 -0.627
H13 -2.823 1.566 2.053
H14 -0.656 -1.817 1.788
H15 1.319 0.818 1.841
H16 1.849 -0.874 1.669
H17 1.325 -2.153 -0.382
H18 0.843 -2.071 -2.823
H19 -0.348 2.009 -2.460
H20 0.125 1.938 -0.019

Forces:
O1 -1.302 1.614 11.569
C2 -1.948 0.705 -11.671
O3 5.503 -3.887 -2.257
B4 -0.014 -1.634 -1.633
C5 3.730 7.173 12.902
C6 -4.975 4.783 -19.148
C7 5.898 -4.912 19.559
C8 -3.943 0.753 -22.121
C9 -2.535 6.358 -1.589
F10 1.154 -1.457 3.018
C11 6.694 -17.693 7.261
C12 1.454 -2.082 2.469
H13 -3.980 2.928 3.913
H14 -1.151 -0.988 0.552
H15 -1.230 -3.020 -0.361
H16 2.845 -3.032 1.354
H17 -1.852 1.568 -1.180
H18 0.983 -0.538 2.903
H19 -4.943 12.733 -6.046
H20 -0.389 0.627 0.505

Work:
O1 0.440
C2 0.295
O3 0.368
B4 0.138
C5 1.054
C6 2.873
C7 0.123
C8 2.516
C9 0.392
F10 0.078
C11 1.949
C12 0.326
H13 0.058
H14 0.112
H15 0.067
H16 0.003
H17 0.192
H18 0.304
H19 0.172
H20 0.028

Sum of the work: 11.487 eV. Energy above the relaxed shape: 11.370 eV